Bond dissociation enthalpy by substituent, calculated (gas phase, 298.15 K, ±3 kJ/mol)

| substituent | molecule | product | bond dissociation enthalpy (kJ/mol) |
| --- | --- | --- | --- |
| propynyl | CC#CC(O)(C#N)Cc1ccc(OC)cc1 | CC#C[C](O)C#N + [CH2]c1ccc(OC)cc1 | 243 |
| methylthio | COc1ccc(CC(O)(C#N)SC)cc1 | [CH2]c1ccc(OC)cc1 + CS[C](O)C#N | 275 |
| amino | COc1ccc(CC(N)(O)C#N)cc1 | [CH2]c1ccc(OC)cc1 + N#C[C](N)O | 281 |
| aminomethyl | COc1ccc(CC(O)(C#N)CN)cc1 | [CH2]c1ccc(OC)cc1 + N#C[C](O)CN | 281 |
| H | COc1ccc(CC(O)C#N)cc1 | [CH2]c1ccc(OC)cc1 + N#C[CH]O | 283 |
| difluoromethyl | COc1ccc(CC(O)(C#N)C(F)F)cc1 | [CH2]c1ccc(OC)cc1 + N#C[C](O)C(F)F | 295 |